# Bond strengths (computed, gas phase, 298.15 K, some bonds left out, machine-learned potential, ±0.02 eV)

## COCOCc1ccc(N)cc1

bond  radicals formed                              bond dissociation enthalpy (eV)
C-H   COCOCc1c[c]c(N)cc1 + [H] (hydrogen atom)     4.909
C-H   COCOCc1[c]cc(N)cc1 + [H] (hydrogen atom)     4.896
C-N   COCOCc1cc[c]cc1 + [NH2] (amino radical)      4.523
C-C   [CH2]OCOC + Nc1cc[c]cc1                      4.381
C-H   [CH2]OCOCc1ccc(N)cc1 + [H] (hydrogen atom)   4.245
C-H   CO[CH]OCc1ccc(N)cc1 + [H] (hydrogen atom)    4.226
N-H   COCOCc1ccc([NH])cc1 + [H] (hydrogen atom)    3.937
C-O   C[O] (methoxy radical) + [CH2]OCc1ccc(N)cc1  3.865
C-O   [CH2]OC + Nc1ccc(C[O])cc1                    3.865
C-H   COCO[CH]c1ccc(N)cc1 + [H] (hydrogen atom)    3.656
C-O   [CH3] (methyl radical) + Nc1ccc(COC[O])cc1   3.593
C-O   COC[O] + [CH2]c1ccc(N)cc1                    3.122

## Cc1ncc(C(F)(F)F)cn1

bond  radicals formed                                bond dissociation enthalpy (eV)
C-F   Cc1ncc([C](F)F)cn1 + [F] (fluorine atom)       5.184
C-C   Cc1nc[c]cn1 + F[C](F)F                         4.781
C-H   Cc1n[c]c(C(F)(F)F)cn1 + [H] (hydrogen atom)    4.632
C-C   [CH3] (methyl radical) + FC(F)(F)c1cn[c]nc1    4.506
C-H   [CH2]c1ncc(C(F)(F)F)cn1 + [H] (hydrogen atom)  4.017

## CCCS(=O)(=O)NCF

bond  radicals formed                              bond dissociation enthalpy (eV)
C-F   [CH2]NS(=O)(=O)CCC + [F] (fluorine atom)     4.893
N-H   CCCS(=O)(=O)[N]CF + [H] (hydrogen atom)      4.551
C-H   [CH2]CCS(=O)(=O)NCF + [H] (hydrogen atom)    4.430
C-H   CCCS(=O)(=O)N[CH]F + [H] (hydrogen atom)     4.366
C-H   CC[CH]S(=O)(=O)NCF + [H] (hydrogen atom)     4.363
C-H   C[CH]CS(=O)(=O)NCF + [H] (hydrogen atom)     4.229
C-N   CCCS([NH])(=O)=O + [CH2]F                    4.123
C-C   [CH2]C (ethyl radical) + [CH2]S(=O)(=O)NCF   4.008
C-C   [CH3] (methyl radical) + [CH2]CS(=O)(=O)NCF  3.871
C-S   [CH2]CC + O=[S](=O)NCF                       3.335
N-S   CCC[S](=O)=O + [NH]CF                        3.259

## CC(=O)NC1CS1

bond  radicals formed                         bond dissociation enthalpy (eV)
C-H   CC(=O)NC1[CH]S1 + [H] (hydrogen atom)   4.281
C-H   [CH2]C(=O)NC1CS1 + [H] (hydrogen atom)  4.268
C-H   CC(=O)N[C]1CS1 + [H] (hydrogen atom)    4.230
C-N   CC([NH])=O + [CH]1CS1                   4.188
C-C   [CH3] (methyl radical) + O=[C]NC1CS1    3.843